Reaction energies (computed, isolated molecules, 298.15 K, from a machine-learned potential, ±0.7 kcal/mol):

reaction	type	reaction enthalpy (kcal/mol)	ΔG (kcal/mol)
CC(=O)Oc1ncc(Cl)cn1 + ClCl = O=C(CCl)Oc1ncc(Cl)cn1 + Cl	chlorination of a saturated carbon	-22.3	-21.3
CCC(CCc1ccccc1)C(C)C + O[N+](=O)[O-] = CCC(CCc1ccc([N+](=O)[O-])cc1)C(C)C + O	nitration of the aromatic ring with nitric acid	-30.3	-29.1
C(=Cn1cnnc1)Cc1cncnc1 + Br = BrC(Cc1cncnc1)Cn1cnnc1	addition of hydrogen bromide to the C=C bond	-16.1	-4.9
CCCC(C)CC(F)(F)F + ClCl = CCCC(C)(Cl)CC(F)(F)F + Cl	chlorination of a saturated carbon	-31.1	-29.5
CC(=O)C1CC(C2CC2)CCC1=O + [H][H] = CC(O)C1CC(C2CC2)CCC1=O	hydrogenation of the C=O bond	-15.7	-5.9
CCCOCC(C)C + C = CC(C)C + CCCOC	exchange of groups with methane	5.8	4.5
C#CC(C)(C)CC=C + O = C#CC(C)(C)CCCO	addition of water to the C=C bond	-8.0	4.2
C=COCC(=C)c1ccc(Cl)cc1 + C=CC=C = C=C(COC1CC=CCC1)c1ccc(Cl)cc1	Diels-Alder reaction with 1,3-butadiene	-38.4	-23.2
C=CN(C)CC1CC1 + ClCl = C=CN(C)CC1CC1Cl + Cl	chlorination of a saturated carbon	-28.3	-27.7
NC(=O)c1ccc(C(=O)O)nc1 + ClCl = NC(=O)c1cnc(C(=O)O)cc1Cl + Cl	chlorination of the aromatic ring	-26.2	-25.6
CCC1C2CC12 + C = CC + CC1C2CC12	exchange of groups with methane	2.5	1.8
CC(=O)CCCCF + C = CCCC(C)=O + CCF	exchange of groups with methane	2.9	0.9